## Electron affinities of radicals (computed, gas phase, 298.15 K, ±1.9 kJ/mol)

radical	anion	electron affinity (kJ/mol)
O=C(C[S])OO[N+](=O)[O-]	O=C(C[S-])OO[N+](=O)[O-]	279.0
[CH2]C(=O)OP(=O)(O)O	[CH2-]C(=O)OP(=O)(O)O	305.1
CC(=O)OP([O])(=O)O	CC(=O)OP(=O)([O-])O	456.9